Vibrations, computed (gas phase, harmonic)

**O=C(O)CCC(=O)O/N=C/Cc1ccccc1, C12H13NO4**

Vibrational wavenumbers, cm⁻¹: 8, 19, 24, 32, 46, 80, 91, 115, 147, 225, 232, 271, 290, 320, 363, 398, 410, 463, 507, 516, 555, 586, 597, 628, 635, 650, 701, 712, 765, 819, 828, 861, 879, 912, 930, 951, 977, 985, 990, 1008, 1010, 1019, 1050, 1082, 1096, 1117, 1157, 1173, 1178, 1200, 1220, 1225, 1233, 1266, 1308, 1326, 1334, 1360, 1371, 1401, 1439, 1460, 1464, 1479, 1489, 1533, 1634, 1654, 1690, 1819, 1839, 3053, 3068, 3075, 3110, 3122, 3127, 3133, 3172, 3174, 3188, 3198, 3209, 3774
Zero-point energy: 148.0 kcal/mol
Entropy at 298.15 K (vibrations below 60 cm^-1 counted as 60): 547.9 J/(mol K)
Rotational constants (GHz): 1.023, 0.163, 0.148

**O=C(O)CCC(=O)O/N=C\Cc1ccccc1, C12H13NO4**

Vibrational wavenumbers, cm⁻¹: 18, 26, 33, 40, 51, 81, 100, 117, 164, 213, 256, 262, 300, 356, 381, 410, 468, 489, 508, 511, 569, 606, 627, 632, 641, 648, 713, 720, 762, 812, 829, 865, 884, 903, 921, 934, 960, 978, 993, 1012, 1016, 1018, 1048, 1057, 1080, 1108, 1156, 1172, 1181, 1202, 1222, 1224, 1240, 1263, 1310, 1326, 1335, 1347, 1366, 1402, 1436, 1460, 1469, 1486, 1489, 1532, 1633, 1651, 1696, 1810, 1835, 3069, 3069, 3076, 3120, 3132, 3133, 3168, 3170, 3184, 3192, 3200, 3208, 3773
Zero-point energy: 148.5 kcal/mol
Entropy at 298.15 K (vibrations below 60 cm^-1 counted as 60): 540.6 J/(mol K)
Rotational constants (GHz): 0.709, 0.285, 0.218